# Calculated conformers (gas phase, atoms numbered as in the SMILES, hydrogens last, from a machine-learned potential, ±0.1 kcal/mol)

## COc1cnc(OC)nc1

conformer: shape, energy above the lowest (kcal/mol)
1: C1-O2-C3-C4 180°; N5-C6-O7-C8 -179°, 0.00
2: C1-O2-C3-C4 1°; N5-C6-O7-C8 -179°, 0.33

18
COc1cnc(OC)nc1 conformer 1, 0.00 kcal/mol
C 1.79 -0.59 -2.74
O 0.64 0.21 -2.57
C 0.13 0.26 -1.31
C -1.01 1.05 -1.12
N -1.60 1.18 0.05
C -1.05 0.49 1.06
O -1.69 0.64 2.22
C -1.13 -0.05 3.34
N 0.02 -0.29 1.00
C 0.61 -0.41 -0.20
H 2.62 -0.23 -2.12
H 2.06 -0.52 -3.79
H 1.59 -1.63 -2.48
H -1.43 1.60 -1.96
H -1.78 0.19 4.17
H -1.13 -1.13 3.16
H -0.11 0.27 3.53
H 1.48 -1.05 -0.24

18
COc1cnc(OC)nc1 conformer 2, 0.33 kcal/mol
C -0.35 2.19 -2.67
O -0.93 1.93 -1.41
C -0.40 0.90 -0.70
C 0.66 0.09 -1.11
N 1.13 -0.90 -0.34
C 0.52 -1.08 0.82
O 1.01 -2.09 1.55
C 0.38 -2.33 2.81
N -0.50 -0.37 1.31
C -0.95 0.61 0.54
H 0.70 2.45 -2.58
H -0.90 3.03 -3.09
H -0.46 1.33 -3.34
H 1.16 0.23 -2.05
H -0.67 -2.57 2.67
H 0.92 -3.17 3.23
H 0.47 -1.46 3.46
H -1.78 1.20 0.91

## COc1cnc(S(C)(=O)=O)nc1

1: C1-O2-C3-C4 -180°; N5-C6-S7-C8 0°, 0.00
2: C1-O2-C3-C4 -1°; N5-C6-S7-C8 1°, 0.02

## COc1ncc(C(C)=O)cn1

1: C1-O2-C3-N4 0°; C5-C6-C7-C8 180°, 0.00
2: C1-O2-C3-N4 0°; C5-C6-C7-C8 0°, 0.06

19
COc1ncc(C(C)=O)cn1 conformer 1, 0.00 kcal/mol
C 2.85 1.37 2.22
O 2.12 1.81 1.07
C 1.18 1.00 0.60
N 0.98 -0.16 1.22
C 0.02 -0.93 0.71
C -0.72 -0.56 -0.41
C -1.77 -1.46 -0.94
C -2.56 -1.02 -2.15
O -1.98 -2.54 -0.41
C -0.40 0.68 -0.96
N 0.54 1.47 -0.47
H 2.17 1.22 3.06
H 3.38 0.45 2.01
H 3.54 2.18 2.43
H -0.17 -1.88 1.19
H -3.09 -0.09 -1.93
H -1.89 -0.83 -2.99
H -3.27 -1.79 -2.41
H -0.92 1.06 -1.83

19
COc1ncc(C(C)=O)cn1 conformer 2, 0.06 kcal/mol
C 0.98 1.35 -3.35
O 0.03 0.34 -3.03
C -0.12 0.05 -1.74
N 0.60 0.70 -0.84
C 0.39 0.36 0.43
C -0.52 -0.62 0.80
C -0.78 -1.02 2.21
C -0.00 -0.33 3.30
O -1.60 -1.88 2.46
C -1.22 -1.23 -0.25
N -1.03 -0.92 -1.51
H 0.95 1.43 -4.43
H 1.98 1.06 -3.01
H 0.71 2.29 -2.89
H 0.98 0.89 1.16
H -0.18 0.75 3.28
H -0.31 -0.73 4.26
H 1.07 -0.49 3.17
H -1.94 -2.00 -0.03

## COc1ncc(C2CC2)cn1

1: C1-O2-C3-N4 0°; C5-C6-C7-C8 -145°, 0.00
2: C1-O2-C3-N4 179°; C5-C6-C7-C8 -144°, 0.10

## COc1ncc(CO)cn1

1: C1-O2-C3-N4 -1°; C5-C6-C7-O8 -123°; C6-C7-O8-H17 57°, 0.00
2: C1-O2-C3-N4 -180°; C5-C6-C7-O8 163°; C6-C7-O8-H17 177°, 0.94

18
COc1ncc(CO)cn1 conformer 1, 0.00 kcal/mol
C 2.48 -2.16 1.27
O 1.61 -2.21 0.14
C 0.82 -1.15 -0.05
N 0.88 -0.14 0.82
C 0.06 0.88 0.57
C -0.79 0.92 -0.52
C -1.71 2.07 -0.78
O -3.08 1.69 -0.85
C -0.76 -0.21 -1.34
N 0.04 -1.24 -1.13
H 3.17 -1.32 1.19
H 3.03 -3.10 1.24
H 1.91 -2.07 2.19
H 0.10 1.71 1.27
H -1.56 2.84 -0.02
H -1.49 2.52 -1.75
H -3.31 1.26 -0.03
H -1.41 -0.27 -2.21

18
COc1ncc(CO)cn1 conformer 2, 0.94 kcal/mol
C -1.65 -3.15 -0.03
O -0.41 -2.72 -0.60
C -0.08 -1.44 -0.38
N 1.08 -1.09 -0.94
C 1.44 0.17 -0.75
C 0.68 1.09 -0.02
C 1.14 2.50 0.18
O 0.03 3.28 0.60
C -0.51 0.59 0.50
N -0.90 -0.67 0.32
H -1.63 -3.05 1.05
H -1.73 -4.20 -0.31
H -2.48 -2.58 -0.43
H 2.38 0.47 -1.20
H 1.55 2.88 -0.75
H 1.93 2.53 0.93
H 0.33 4.17 0.78
H -1.17 1.23 1.06

## COc1ncc(NC(C)=O)cn1

1: C1-O2-C3-N4 0°; C5-C6-N7-C8 2°; C6-N7-C8-C9 178°, 0.00
2: C1-O2-C3-N4 180°; C5-C6-N7-C8 3°; C6-N7-C8-C9 177°, 0.52
3: C1-O2-C3-N4 180°; C5-C6-N7-C8 -107°; C6-N7-C8-C9 0°, 2.27
4: C1-O2-C3-N4 0°; C5-C6-N7-C8 -1°; C6-N7-C8-C9 0°, 4.45
5: C1-O2-C3-N4 179°; C5-C6-N7-C8 1°; C6-N7-C8-C9 -1°, 4.68